Calculated bonds broken and formed (isolated molecules, 298.15 K, bond dissociation enthalpies in kcal/mol, from a machine-learned potential, ±0.4 kcal/mol)

CCO + F → CF + CO; broken C-C in CCO 87.0, F-H in F 136.3; formed C-F in CF 110.3, C-H in CO 96.0; ΔH 223.3 - 206.3 = 17.0 kcal/mol

CCOc1ccccc1 + S → CCOc1cccc(S)c1 + [H][H]; broken C-H in CCOc1ccccc1 112.3, S-H in S 90.9; formed C-S in CCOc1cccc(S)c1 87.6, H-H in [H][H] 104.1; ΔH 203.2 - 191.7 = 11.5 kcal/mol

CCS(C)(=O)=O + CCl → CCS(=O)(=O)CC + Cl; broken C-H in CCS(C)(=O)=O 104.6, C-Cl in CCl 83.6; formed C-C in CCS(=O)(=O)CC 93.3, H-Cl in Cl 103.0; ΔH 188.2 - 196.3 = -8.1 kcal/mol

CCS(C)=O + Cl → CS(=O)CCl + C; broken C-C in CCS(C)=O 90.3, Cl-H in Cl 103.0; formed C-Cl in CS(=O)CCl 81.5, C-H in C 104.7; ΔH 193.3 - 186.2 = 7.1 kcal/mol